## Calculated heats of reaction (gas phase, 298.15 K, machine-learned potential, ±0.6 kcal/mol)

| reaction | type | reaction enthalpy (kcal/mol) | Gibbs energy of reaction (kcal/mol) | log10 K |
| --- | --- | --- | --- | --- |
| CCC1CCCC(C=O)O1 + hydrogen, [H][H] = CCC1CCCC(CO)O1 | reverse of the loss of hydrogen from the alcohol | -20.5 | -11.3 | 8.3 |
| N#CCOC(=O)CC1CC1Cl + hydrogen chloride, Cl = N#CCOC(=O)CC1CC1 + chlorine, ClCl | reverse of the chlorination of a saturated carbon | 28.1 | 27.4 | -20.1 |
| NC(Cl)CC=CC1CC1 + hydrogen chloride, Cl = NCCC=CC1CC1 + chlorine, ClCl | reverse of the chlorination of a saturated carbon | 36.2 | 35.6 | -26.1 |
| ethane, CC + O=CCN(C=O)COC(F)(F)F = CC(=O)CN(C=O)COC(F)(F)F + methane, C | reverse of the exchange of groups with methane | -12.5 | -11.6 | 8.5 |
| CN(C)N1CCOC(SCCl)C1 + hydrogen chloride, Cl = CSC1CN(N(C)C)CCO1 + chlorine, ClCl | reverse of the chlorination of a saturated carbon | 26.8 | 25.7 | -18.8 |
| C=CC(CC(C(=O)O)C1CC=CCC1)C(C)C = C=CC(CC(C=C)C(C)C)C(=O)O + 1,3-butadiene, C=CC=C | reverse of the Diels-Alder reaction with 1,3-butadiene | 39.4 | 23.9 | -17.5 |
| isobutane, CC(C)C + CCSCC=O = CC(C)(C)CSCC=O + methane, C | reverse of the exchange of groups with methane | -5.1 | -2.6 | 1.9 |
| ClC1CCC1C1C=N1 + hydrogen chloride, Cl = C1=NC1C1CCC1 + chlorine, ClCl | reverse of the chlorination of a saturated carbon | 33.3 | 32.7 | -24.0 |